# Geometry, calculated (isolated molecules, Å, at the energy minimum)

21
C6H7BF3NO2S
S 2.3592 1.9834 2.8658
H -1.4253 1.3913 -0.3167
C 0.1527 1.5105 2.0047
H 3.1737 0.3775 1.2116
F 1.2732 -1.5146 -2.4792
H -3.5988 0.6625 -1.2956
F 0.6717 -2.9937 -1.0372
H -2.2646 0.3457 -2.4133
C 1.5790 -2.0572 -1.3026
O -0.5530 -0.4631 -0.5699
C -2.6956 0.0747 -1.4522
H -2.9639 -0.9789 -1.4775
C 2.2948 0.8595 1.6085
H -0.9224 1.5763 1.9291
O 1.6714 -1.1429 -0.3246
C -1.7115 0.3394 -0.3410
B 0.6170 -0.3150 0.0667
F 2.7560 -2.6566 -1.4278
H -2.1386 0.0716 0.6261
C 0.9868 0.6769 1.2015
N 0.7381 2.2527 2.9237
SMILES: CCOB(OC(F)(F)F)c1cnsc1

25
C10H11NO3
C 0.4246 1.3478 0.3742
H 1.0796 2.7845 -1.0978
C 0.6059 2.2235 1.5595
C 1.1047 3.6416 1.3682
H -0.0919 -1.0490 -2.6167
H 2.0785 3.6064 0.8698
C -0.2387 -0.8116 -0.4898
H 0.4141 4.1678 0.7017
C -0.0481 0.0562 0.5820
O -0.8045 -3.0752 -2.2543
C 0.0526 -0.3785 -1.7875
N -0.7277 -2.0931 -0.1946
C 0.7129 1.7843 -0.9190
H 0.7452 1.2414 -2.9901
H -0.2628 -0.2550 1.5967
H -2.0008 -4.9895 -1.0881
H -0.9172 -2.2652 0.7769
H -2.1019 -4.1718 0.4870
C -1.4605 -4.3880 -0.3654
H -0.5997 -4.9565 -0.0146
C 0.5242 0.9145 -1.9842
O 0.3635 1.8376 2.6882
O 1.2040 4.3032 2.5941
H 0.9206 3.6592 3.2578
C -0.9767 -3.1345 -1.0540
SMILES: CC(=O)Nc1cccc(C(=O)CO)c1